Relaxed molecules, calculated positions (Å). Atoms in no particular order

| atom | x (Å) | y (Å) | z (Å) |
| --- | --- | --- | --- |
| O1 | -2.703 | 0.637 | 0.029 |
| H2 | 0.590 | -2.094 | 0.283 |
| Br3 | 3.536 | -0.618 | -0.078 |
| H4 | -2.147 | 1.416 | -0.109 |
| C5 | -1.902 | -0.433 | 0.152 |
| C6 | -0.454 | -0.133 | 0.044 |
| C7 | 1.723 | -0.229 | -0.046 |
| N8 | 1.279 | 1.040 | -0.211 |
| N9 | -0.053 | 1.121 | -0.160 |
| H10 | 1.834 | 1.863 | -0.362 |
| C11 | 0.624 | -1.033 | 0.126 |
| O12 | -2.328 | -1.538 | 0.332 |

SMILES: O=C(O)c1cc(Br)[nH]n1

| atom | x (Å) | y (Å) | z (Å) |
| --- | --- | --- | --- |
| C1 | 0.464 | 1.165 | -1.497 |
| H2 | 2.632 | -1.816 | -0.979 |
| C3 | 0.279 | 0.476 | -0.221 |
| H4 | 2.304 | -0.280 | -1.710 |
| H5 | -1.759 | 1.181 | -0.193 |
| N6 | 0.648 | 1.673 | -2.521 |
| H7 | -1.056 | -0.871 | 1.949 |
| N8 | 2.120 | -0.953 | -0.988 |
| C9 | 1.047 | -0.854 | -0.176 |
| C10 | -1.479 | 0.045 | 1.554 |
| C11 | -1.211 | 0.282 | 0.088 |
| F12 | -2.822 | 0.031 | 1.746 |
| H13 | -1.608 | -0.557 | -0.480 |
| H14 | 0.720 | 1.110 | 0.553 |
| F15 | -0.984 | 1.092 | 2.276 |
| O16 | 0.708 | -1.724 | 0.600 |

SMILES: N#C[C@@H](CC(F)F)C(N)=O

| atom | x (Å) | y (Å) | z (Å) |
| --- | --- | --- | --- |
| C1 | -0.183 | 0.559 | 2.240 |
| N2 | -0.491 | -0.451 | -2.576 |
| H3 | -1.462 | -0.211 | -2.562 |
| H4 | 0.396 | 1.414 | 2.578 |
| O5 | 1.464 | -0.725 | -1.496 |
| C6 | 0.331 | 0.119 | 0.905 |
| H7 | 1.882 | -0.486 | 0.075 |
| C8 | -0.383 | 0.054 | -0.238 |
| H9 | -0.055 | -0.250 | 2.954 |
| Cl10 | -1.892 | 1.025 | 2.247 |
| H11 | -0.069 | -0.775 | -3.426 |
| C12 | 0.268 | -0.400 | -1.460 |
| O13 | 1.617 | -0.209 | 0.994 |
| H14 | -1.423 | 0.335 | -0.236 |

SMILES: NC(=O)/C=C(\O)CCl

| atom | x (Å) | y (Å) | z (Å) |
| --- | --- | --- | --- |
| F1 | -1.897 | -0.292 | -1.994 |
| H2 | 0.454 | -1.078 | -1.860 |
| H3 | -0.970 | -0.658 | 2.113 |
| N4 | -0.036 | -0.319 | 1.929 |
| F5 | -2.032 | -1.146 | -0.021 |
| H6 | 0.661 | -1.550 | -0.156 |
| C7 | -1.695 | -0.036 | -0.695 |
| H8 | 0.366 | -0.054 | 2.815 |
| H9 | -0.799 | 1.583 | 1.271 |
| O10 | 2.305 | 0.939 | -1.078 |
| N11 | 2.092 | -0.252 | -0.908 |
| C12 | -0.054 | 0.823 | 1.022 |
| H13 | 0.921 | 1.305 | 1.069 |
| C14 | 0.670 | -0.722 | -0.855 |
| C15 | -0.268 | 0.393 | -0.432 |
| O16 | 2.948 | -1.112 | -0.809 |
| H17 | -0.105 | 1.259 | -1.073 |
| F18 | -2.562 | 0.916 | -0.340 |

SMILES: NC[C@@H](C[N+](=O)[O-])C(F)(F)F